# Geometry, computed (gas phase, Å, at the energy minimum)

21
C5H13NSSi
H 0.6940 1.7252 0.8566
C -1.4783 0.0273 0.3994
C 2.0251 1.6760 -1.8898
H 2.2488 1.9536 -0.8621
H -0.4488 -2.8879 1.7638
C 0.5256 -1.3350 0.0155
H -2.4037 -0.1066 0.9619
N -0.5732 -1.0492 0.7887
S 0.5241 0.6793 -1.9617
C -1.2094 -2.1876 1.4261
H 1.8434 2.5710 -2.4810
H 1.9810 -1.1729 -1.4367
H -1.7730 -1.8501 2.2936
H -1.2201 2.0224 2.2381
H -1.8917 -2.7119 0.7474
C 1.0739 -0.7213 -1.0561
H -1.7372 -0.0343 -0.6626
H 2.8608 1.1277 -2.3193
H 1.0453 -2.2235 0.3546
H -1.3083 2.7753 -0.0318
Si -0.7783 1.7223 0.8556
SMILES: CS/C=C\N(C)C[SiH3]

22
C5H12BNO2S
C -1.3232 -1.3979 1.1548
C -1.6310 -0.9276 -1.2427
S -0.2623 -2.8702 1.0187
H 1.4875 -1.3644 0.3080
N -1.2318 -0.4651 0.0666
H -2.0663 -0.1027 -1.8044
C 0.0999 1.3630 -0.8438
H 1.9738 3.5496 0.8315
O 1.3889 2.7923 0.7751
H 1.4610 -1.5551 2.0783
H -0.0650 0.8118 1.1794
H -0.1861 1.1316 -1.8636
H -0.7857 -1.3317 -1.8064
C -0.3688 0.5884 0.1626
H -2.3365 -1.7927 1.2253
B 1.0321 2.5411 -0.5244
H 1.2733 3.1572 -2.3642
O 1.5580 3.3797 -1.4789
H -2.3758 -1.7111 -1.1294
H 2.0963 -2.8527 1.0521
H -1.0859 -0.8757 2.0804
C 1.3476 -2.0680 1.1250
SMILES: CSCN(C)/C=C/B(O)O

22
C6H12N2OS
H 0.9156 0.1359 1.1942
H -0.8953 -0.0175 2.4329
H 0.6406 1.0683 -1.7151
H 4.2001 0.6265 -1.8979
C 0.3798 0.5115 0.3301
O 3.1200 0.0164 0.2277
C -1.7538 1.1457 -0.6114
C 1.0924 0.7230 -0.7967
H 2.7726 1.2111 -2.6575
C 2.5347 0.4450 -0.7557
S -2.4145 -1.4710 1.2661
N -0.9463 0.7421 0.5174
N 3.1977 0.6622 -1.9350
H -0.4009 -2.0622 0.0664
H -1.2798 -3.4613 0.7030
H -2.4195 0.7648 1.9829
H -1.3224 2.0365 -1.0657
C -1.6156 0.1208 1.6283
H -2.7580 1.3763 -0.2659
C -0.9423 -2.4521 0.9249
H -1.8183 0.3578 -1.3663
H -0.2868 -2.4797 1.7932
SMILES: CSCN(C)/C=C/C(N)=O

22
C6H12N2OS
C -1.2022 0.2261 -0.1595
C 0.3331 0.0062 1.7622
H -1.4959 1.9068 -1.3433
H -2.1228 -0.2021 -0.5434
H -0.1890 3.8977 -0.7900
H 0.2160 -0.5201 2.7094
C -0.7990 1.4116 -0.6815
C -0.9192 -1.9216 0.8881
H 1.6437 -2.7264 -1.6728
H 1.3499 -0.1149 1.3963
H 1.0995 -1.1364 -1.1039
N -0.6590 -0.5099 0.8437
O 1.5619 1.3254 -0.3884
N 0.6255 3.3211 -0.8808
C 0.5490 1.9824 -0.5956
H -1.1318 -2.2405 1.9094
H 0.1469 1.0672 1.9137
C 0.8143 -2.1792 -1.2316
H -1.7812 -2.1368 0.2584
H 1.5248 3.7522 -0.7668
S 0.4869 -2.9496 0.3636
H -0.0514 -2.2592 -1.8873
SMILES: CSCN(C)/C=C\C(N)=O